Computed vibrations (isolated molecules, harmonic):

**CCCC(=O)/C=C/CC#N, C8H11NO**

Vibrational wavenumbers, cm⁻¹: 38, 56, 71, 90, 140, 151, 205, 236, 249, 312, 354, 363, 414, 538, 615, 734, 740, 786, 874, 890, 907, 954, 967, 1014, 1027, 1068, 1096, 1112, 1161, 1242, 1255, 1282, 1326, 1330, 1343, 1372, 1417, 1422, 1458, 1466, 1498, 1510, 1516, 1693, 1761, 2304, 3013, 3035, 3046, 3053, 3059, 3089, 3091, 3114, 3119, 3172, 3176
Zero-point energy: 109.1 kcal/mol
Entropy at 298.15 K (vibrations below 60 cm^-1 counted as 60): 446.4 J/(mol K)
Rotational constants (GHz): 2.943, 0.506, 0.436

**CC(=O)NC/C(O)=C\C(C)C, C8H15NO2**

Vibrational wavenumbers, cm⁻¹: 23, 40, 63, 85, 112, 136, 189, 231, 245, 276, 291, 321, 385, 428, 441, 450, 488, 509, 600, 623, 672, 713, 836, 868, 872, 898, 927, 970, 986, 1000, 1048, 1064, 1100, 1137, 1158, 1204, 1241, 1285, 1317, 1321, 1338, 1359, 1393, 1399, 1409, 1418, 1471, 1477, 1480, 1492, 1495, 1496, 1508, 1516, 1562, 1713, 1760, 3026, 3029, 3040, 3060, 3064, 3099, 3105, 3111, 3117, 3139, 3141, 3155, 3158, 3599, 3659
Zero-point energy: 142.0 kcal/mol
Entropy at 298.15 K (vibrations below 60 cm^-1 counted as 60): 474.2 J/(mol K)
Rotational constants (GHz): 2.277, 0.494, 0.453

**CC(=O)[C@@]1(Br)CC[C@@]2(CO)CN[C@@H](O)S[C@@]2(P(C)C)[C@]1(Br)/C=N\O, C14H23Br2N2O4PS**

Vibrational wavenumbers, cm⁻¹: 47, 54, 78, 81, 96, 112, 122, 138, 143, 149, 160, 175, 176, 178, 199, 202, 203, 211, 224, 230, 247, 263, 268, 282, 289, 301, 308, 316, 333, 342, 351, 361, 367, 376, 390, 403, 415, 456, 471, 496, 509, 520, 561, 578, 586, 593, 620, 683, 684, 701, 709, 721, 730, 773, 791, 808, 846, 863, 866, 888, 908, 922, 932, 933, 962, 973, 982, 990, 991, 1018, 1026, 1042, 1052, 1058, 1086, 1122, 1137, 1162, 1170, 1187, 1193, 1223, 1241, 1257, 1288, 1297, 1321, 1322, 1341, 1346, 1376, 1385, 1392, 1398, 1404, 1406, 1423, 1432, 1462, 1467, 1469, 1484, 1485, 1487, 1492, 1493, 1497, 1502, 1516, 1532, 1691, 1776, 2971, 3028, 3035, 3036, 3041, 3050, 3060, 3074, 3076, 3085, 3104, 3114, 3116, 3117, 3127, 3161, 3169, 3172, 3213, 3519, 3540, 3750, 3826
Zero-point energy: 233.7 kcal/mol
Entropy at 298.15 K (vibrations below 60 cm^-1 counted as 60): 710.1 J/(mol K)
Rotational constants (GHz): 0.216, 0.170, 0.141